**Calculated reaction enthalpies from bond strengths (isolated molecules, 298.15 K, bond dissociation enthalpies in kJ/mol, ±2 kJ/mol)**

NC(=O)c1cnnnc1 + chlorine, ClCl -> NC(=O)Cl + Clc1cnnnc1
Broken: C-C in NC(=O)c1cnnnc1 405, Cl-Cl in chlorine, ClCl 242
Formed: C-Cl in NC(=O)Cl 353, C-Cl in Clc1cnnnc1 391
ΔH = 647 - 744 = -97 kJ/mol